## Tautomers (calculated, isolated molecules, 298.15 K, from a machine-learned potential, ±2 kJ/mol)

tautomer A,tautomer B,ΔH (A to B) (kJ/mol),ΔG (A to B) (kJ/mol)
CCC(N)C(O)=NCS(C)(=O)=O,CCC(N)C(=O)NCS(C)(=O)=O,-55.9,-56.4
CC=C(N)C(O)NCS(C)(=O)=O,CCC(N)C(=O)NCS(C)(=O)=O,-109.1,-106.6
CCC(N)=C(O)NCS(C)(=O)=O,CCC(N)C(=O)NCS(C)(=O)=O,-103.1,-104.6
CCC(=N)C(O)NCS(C)(=O)=O,CCC(N)C(=O)NCS(C)(=O)=O,-94.6,-95.9
CCC(=N)C(O)NCSC,CCC(N)C(=O)NCSC,-103.3,-102.6
CCC(N)=C(O)NCSC,CCC(N)C(=O)NCSC,-106.3,-103.9
CC=C(N)C(O)NCSC,CCC(N)C(=O)NCSC,-104.6,-100.8
CCC(N)C(O)=NCSC,CCC(N)C(=O)NCSC,-56.7,-58.9
CCC(=N)C(O)NCc1ccncc1,CCC(N)C(=O)NCc1ccncc1,-88.7,-87.1
CCC(N)C(O)=NCc1ccncc1,CCC(N)C(=O)NCc1ccncc1,-54.6,-54.8
CCC(N)=C(O)NCc1ccncc1,CCC(N)C(=O)NCc1ccncc1,-111.6,-107.7
CC=C(N)C(O)NCc1ccncc1,CCC(N)C(=O)NCc1ccncc1,-102.3,-99.3
C=C(N)C(O)NCCC,CCCNC(=O)C(C)N,-111.9,-113.1
CCCNC(O)=C(C)N,CCCNC(=O)C(C)N,-109.7,-107.2
CCCNC(O)C(C)=N,CCCNC(=O)C(C)N,-101.8,-101.7
CCCN=C(O)C(C)N,CCCNC(=O)C(C)N,-57.0,-58.1
CCCNC(O)=C(N)Br,CCCNC(=O)C(N)Br,-123.1,-121.9
CCCN=C(O)C(N)Br,CCCNC(=O)C(N)Br,-62.5,-62.9
CCCNC(O)C(=N)Br,CCCNC(=O)C(N)Br,-98.3,-98.2
CCCNC(O)C(=N)C(C)(C)C,CCCNC(=O)C(N)C(C)(C)C,-92.1,-91.7
CCCN=C(O)C(N)C(C)(C)C,CCCNC(=O)C(N)C(C)(C)C,-57.2,-56.9
CCCNC(O)=C(N)C(C)(C)C,CCCNC(=O)C(N)C(C)(C)C,-118.0,-116.0
CCCNC(O)C(N)=C(C)C,CCCNC(=O)C(N)C(C)C,-111.5,-108.2
CCCN=C(O)C(N)C(C)C,CCCNC(=O)C(N)C(C)C,-58.5,-59.2
CCCNC(O)=C(N)C(C)C,CCCNC(=O)C(N)C(C)C,-106.9,-104.7
CCCNC(O)C(=N)C(C)C,CCCNC(=O)C(N)C(C)C,-92.3,-93.1
CCCNC(O)=C(N)C(F)(F)F,CCCNC(=O)C(N)C(F)(F)F,-74.3,-76.5
CCCNC(O)C(=N)C(F)(F)F,CCCNC(=O)C(N)C(F)(F)F,-111.1,-113.2
CCCN=C(O)C(N)C(F)(F)F,CCCNC(=O)C(N)C(F)(F)F,-58.3,-59.7